**Vibrations, computed (gas phase, harmonic)**

CC(=O)O/C=C(/C)O, C5H8O3:

Harmonic vibrations (cm^-1): 37, 60, 99, 131, 196, 285, 308, 325, 443, 478, 570, 584, 607, 647, 757, 891, 973, 997, 1031, 1069, 1071, 1132, 1200, 1270, 1341, 1385, 1412, 1442, 1480, 1482, 1489, 1500, 1768, 1817, 3048, 3067, 3115, 3142, 3148, 3185, 3279, 3800
Zero-point energy: 335 kJ/mol
Entropy at 298.15 K (vibrations below 60 cm^-1 counted as 60): 396.8 J/(mol K)
Rotational constants (GHz): 5.076, 1.049, 0.879

CC(=O)O/C=C(\C)O, C5H8O3:

Harmonic vibrations (cm^-1): 31, 52, 101, 138, 149, 282, 320, 350, 389, 462, 469, 554, 601, 649, 798, 874, 947, 1012, 1034, 1069, 1071, 1145, 1230, 1278, 1294, 1389, 1411, 1450, 1481, 1488, 1490, 1493, 1762, 1808, 3052, 3067, 3116, 3142, 3167, 3184, 3226, 3826
Zero-point energy: 334 kJ/mol
Entropy at 298.15 K (vibrations below 60 cm^-1 counted as 60): 400.1 J/(mol K)
Rotational constants (GHz): 4.893, 1.041, 0.868

C=CN[C@H](C=C)CC#N, C7H10N2:

Harmonic vibrations (cm^-1): 59, 77, 105, 150, 187, 218, 262, 353, 377, 398, 503, 561, 595, 618, 693, 741, 815, 836, 894, 954, 975, 1000, 1008, 1016, 1038, 1070, 1143, 1222, 1256, 1276, 1326, 1349, 1363, 1372, 1453, 1467, 1475, 1528, 1688, 1701, 2296, 3046, 3069, 3119, 3154, 3165, 3170, 3187, 3253, 3265, 3590
Zero-point energy: 415 kJ/mol
Entropy at 298.15 K (vibrations below 60 cm^-1 counted as 60): 406.6 J/(mol K)
Rotational constants (GHz): 1.874, 1.366, 0.981

CO[C@H]1C[C@]2(Oc3ccccc3S(N)(=O)=O)CSC[C@@H]12, C13H17NO4S2:

Harmonic vibrations (cm^-1): 41, 48, 76, 103, 104, 123, 135, 145, 159, 180, 205, 214, 243, 271, 311, 320, 326, 339, 381, 394, 428, 450, 482, 484, 499, 516, 537, 568, 595, 611, 632, 671, 685, 711, 747, 766, 769, 777, 804, 818, 829, 875, 905, 907, 918, 960, 965, 972, 1000, 1014, 1053, 1059, 1065, 1091, 1096, 1119, 1130, 1156, 1157, 1163, 1178, 1186, 1208, 1212, 1218, 1225, 1246, 1253, 1274, 1277, 1286, 1305, 1324, 1333, 1388, 1402, 1416, 1465, 1484, 1486, 1490, 1495, 1499, 1512, 1514, 1609, 1630, 1639, 3014, 3031, 3044, 3077, 3080, 3083, 3084, 3146, 3151, 3152, 3153, 3189, 3205, 3212, 3219, 3421, 3599
Zero-point energy: 775 kJ/mol
Entropy at 298.15 K (vibrations below 60 cm^-1 counted as 60): 570.7 J/(mol K)
Rotational constants (GHz): 0.401, 0.269, 0.228

CO[C@H]1C[C@@]2(Oc3ccccc3S(N)(=O)=O)CSC[C@@H]12, C13H17NO4S2:

Harmonic vibrations (cm^-1): 17, 50, 53, 68, 82, 108, 117, 137, 158, 175, 204, 218, 226, 244, 296, 312, 326, 334, 350, 389, 426, 449, 452, 464, 487, 523, 553, 554, 568, 588, 620, 658, 674, 720, 733, 756, 775, 787, 798, 839, 844, 878, 886, 895, 910, 927, 975, 982, 1005, 1034, 1053, 1066, 1083, 1090, 1093, 1108, 1115, 1143, 1156, 1176, 1186, 1191, 1209, 1214, 1224, 1234, 1243, 1257, 1266, 1274, 1299, 1308, 1320, 1324, 1334, 1396, 1415, 1451, 1471, 1479, 1483, 1486, 1501, 1509, 1516, 1594, 1628, 1638, 3002, 3046, 3059, 3063, 3067, 3069, 3095, 3116, 3139, 3141, 3144, 3192, 3206, 3217, 3228, 3513, 3631
Zero-point energy: 772 kJ/mol
Entropy at 298.15 K (vibrations below 60 cm^-1 counted as 60): 585.9 J/(mol K)
Rotational constants (GHz): 0.462, 0.213, 0.182

NC[C@H](CO)CBr, C4H10BrNO:

Harmonic vibrations (cm^-1): 58, 114, 165, 202, 248, 278, 289, 384, 450, 619, 688, 739, 791, 885, 897, 945, 982, 1010, 1074, 1110, 1133, 1155, 1231, 1239, 1262, 1310, 1364, 1388, 1397, 1429, 1488, 1494, 1510, 1526, 1663, 2992, 3033, 3047, 3073, 3087, 3112, 3178, 3499, 3584, 3638
Zero-point energy: 387 kJ/mol
Entropy at 298.15 K (vibrations below 60 cm^-1 counted as 60): 384.2 J/(mol K)
Rotational constants (GHz): 3.182, 0.873, 0.781